**Calculated electron affinities of radicals (isolated molecules, 298.15 K, from a machine-learned potential, ±2 kJ/mol)**

radical: anion, electron affinity (kJ/mol)
- Cc1ccccc1C([O])=O: Cc1ccccc1C(=O)[O-], 341